Computed reaction energies (gas phase, 298.15 K, machine-learned potential, ±0.03 eV)

{"reaction": "COC(=O)C1CC(C(=O)Nc2nncs2)c2c(C=O)cccc21 + CO (methanol) -> COC(=O)C1CC(C(=O)Nc2nncs2)c2c(C(O)OC)cccc21", "type": "addition of methanol to the carbonyl group", "delta_h_ev": -0.345}
{"reaction": "COC(=O)C1CC(C(=O)Nc2nncs2)c2c(C=O)cccc21 + C#N (hydrogen cyanide) -> COC(=O)C1CC(C(=O)Nc2nncs2)c2c(C(O)C#N)cccc21", "type": "addition of hydrogen cyanide to the carbonyl group", "delta_h_ev": -0.342}
{"reaction": "COC(=O)C1CC(C(=O)Nc2nncs2)c2c(C=O)cccc21 + OO (hydrogen peroxide) -> COC(=O)C1CC(C(=O)Nc2nncs2)c2c(C(=O)O)cccc21 + O (water)", "type": "oxidation of the C(=O)-H group with hydrogen peroxide", "delta_h_ev": -3.739}
{"reaction": "COC(=O)C1CC(C(=O)Nc2nncs2)c2c(C=O)cccc21 + O (water) -> COC(=O)C1CC(C(=O)O)c2c(C=O)cccc21 + Nc1nncs1", "type": "hydrolysis of the C(=O)-N bond", "delta_h_ev": 0.262}
{"reaction": "COC(=O)C1CC(CO)N1 + ClCl (chlorine) -> O=C(OCCl)C1CC(CO)N1 + Cl (hydrogen chloride)", "type": "chlorination of a saturated carbon", "delta_h_ev": -1.139}
{"reaction": "COC(=O)C1CC(CO)N1 + O (water) -> CO (methanol) + O=C(O)C1CC(CO)N1", "type": "hydrolysis of the C(=O)-O bond", "delta_h_ev": 0.314}
{"reaction": "COC(=O)C1CC(CO)N1 + C (methane) -> CO (methanol) + COC(=O)C1CC(C)N1", "type": "exchange of groups with methane", "delta_h_ev": 0.357}
{"reaction": "COC(=O)C1CC(CO)N1 -> C=C1CC(C(=O)OC)N1 + O (water)", "type": "loss of water", "delta_h_ev": 0.341}
{"reaction": "COC(=O)C1CC(Cl)C1 + O (water) -> COC(=O)C1CC(O)C1 + Cl (hydrogen chloride)", "type": "exchange of chlorine for hydroxyl", "delta_h_ev": 0.175}
{"reaction": "COC(=O)C1CC(Cl)C1 + ClCl (chlorine) -> O=C(OCCl)C1CC(Cl)C1 + Cl (hydrogen chloride)", "type": "chlorination of a saturated carbon", "delta_h_ev": -1.148}
{"reaction": "COC(=O)C1CC(Cl)C1 + C (methane) -> CC1CC(Cl)C1 + COC=O (methyl formate)", "type": "exchange of groups with methane", "delta_h_ev": 0.369}
{"reaction": "COC(=O)C1CC(Cl)C1 + O (water) -> CO (methanol) + O=C(O)C1CC(Cl)C1", "type": "hydrolysis of the C(=O)-O bond", "delta_h_ev": 0.227}